## Conformers (calculated, isolated molecules, atoms numbered as in the SMILES, hydrogens last, ±0.1 kcal/mol)

### O=[N+]([O-])/C=C/CSc1cccc(CCO)c1

conformer,shape,ΔE (kcal/mol)
1,O1-N2-C4-C5 -166°; C4-C5-C6-S7 -104°; C5-C6-S7-C8 83°; C6-S7-C8-C9 103°; C11-C12-C13-C14 -71°; hydrogen bond O15-H···O1 1.99 Å,0.00
2,O1-N2-C4-C5 -6°; C4-C5-C6-S7 2°; C5-C6-S7-C8 64°; C6-S7-C8-C9 59°; C11-C12-C13-C14 -103°; hydrogen bond O15-H···O3 2.01 Å,0.82
3,O1-N2-C4-C5 8°; C4-C5-C6-S7 -106°; C5-C6-S7-C8 55°; C6-S7-C8-C9 -117°; C11-C12-C13-C14 99°,1.06
4,O1-N2-C4-C5 179°; C4-C5-C6-S7 102°; C5-C6-S7-C8 -64°; C6-S7-C8-C9 -80°; C11-C12-C13-C14 -96°,1.65
5,O1-N2-C4-C5 -178°; C4-C5-C6-S7 -103°; C5-C6-S7-C8 64°; C6-S7-C8-C9 -104°; C11-C12-C13-C14 -86°,1.92

### O=[N+]([O-])/C=C\CSc1cccc(CCO)c1

conformer,shape,ΔE (kcal/mol)
1,O1-N2-C4-C5 -30°; C4-C5-C6-S7 -98°; C5-C6-S7-C8 65°; C6-S7-C8-C9 -103°; C11-C12-C13-C14 93°; hydrogen bond O15-H···O1 1.96 Å,0.00
2,O1-N2-C4-C5 155°; C4-C5-C6-S7 -109°; C5-C6-S7-C8 60°; C6-S7-C8-C9 -129°; C11-C12-C13-C14 -101°,2.63
3,O1-N2-C4-C5 -35°; C4-C5-C6-S7 -116°; C5-C6-S7-C8 56°; C6-S7-C8-C9 -132°; C11-C12-C13-C14 -151°,3.07
4,O1-N2-C4-C5 -151°; C4-C5-C6-S7 100°; C5-C6-S7-C8 -65°; C6-S7-C8-C9 -73°; C11-C12-C13-C14 -83°,3.45
5,O1-N2-C4-C5 -25°; C4-C5-C6-S7 -109°; C5-C6-S7-C8 58°; C6-S7-C8-C9 -127°; C11-C12-C13-C14 -84°,3.81

### CC(=O)NC[C@H](N)C=O

conformer,shape,ΔE (kcal/mol)
1,C1-C2-N4-C5 -170°; C2-N4-C5-C6 93°; N4-C5-C6-N7 57°; C5-C6-N7-H17 102°; C5-C6-C8-O9 128°; hydrogen bond N7-H···O9 2.17 Å,0.00
2,C1-C2-N4-C5 -177°; C2-N4-C5-C6 -101°; N4-C5-C6-N7 60°; C5-C6-N7-H17 -48°; C5-C6-C8-O9 -5°,0.50
3,C1-C2-N4-C5 172°; C2-N4-C5-C6 -83°; N4-C5-C6-N7 -64°; C5-C6-N7-H17 157°; C5-C6-C8-O9 113°,1.02
4,C1-C2-N4-C5 174°; C2-N4-C5-C6 -84°; N4-C5-C6-N7 -63°; C5-C6-N7-H17 -88°; C5-C6-C8-O9 113°,1.04
5,C1-C2-N4-C5 -173°; C2-N4-C5-C6 79°; N4-C5-C6-N7 -172°; C5-C6-N7-H17 71°; C5-C6-C8-O9 -3°,1.04

### Fc1ccc(/C=C/C=C/C=C/S)cc1

conformer,shape,ΔE (kcal/mol)
1,C4-C5-C6-C7 -4°; C6-C7-C8-C9 180°; C8-C9-C10-C11 180°; C10-C11-S12-H23 1°,0.00
2,C4-C5-C6-C7 -1°; C6-C7-C8-C9 -180°; C8-C9-C10-C11 -180°; C10-C11-S12-H23 -161°,0.25
3,C4-C5-C6-C7 179°; C6-C7-C8-C9 -180°; C8-C9-C10-C11 -28°; C10-C11-S12-H23 -5°,3.17
4,C4-C5-C6-C7 168°; C6-C7-C8-C9 -27°; C8-C9-C10-C11 179°; C10-C11-S12-H23 1°,3.30
5,C4-C5-C6-C7 -15°; C6-C7-C8-C9 -27°; C8-C9-C10-C11 180°; C10-C11-S12-H23 156°,3.56

### Fc1ccc(/C=C/C=C\C=C/S)cc1

conformer,shape,ΔE (kcal/mol)
1,C4-C5-C6-C7 -3°; C6-C7-C8-C9 179°; C8-C9-C10-C11 177°; C10-C11-S12-H23 169°,0.00
2,C4-C5-C6-C7 5°; C6-C7-C8-C9 -180°; C8-C9-C10-C11 179°; C10-C11-S12-H23 -5°,0.58
3,C4-C5-C6-C7 -163°; C6-C7-C8-C9 177°; C8-C9-C10-C11 -54°; C10-C11-S12-H23 -4°,1.49
4,C4-C5-C6-C7 -165°; C6-C7-C8-C9 176°; C8-C9-C10-C11 -51°; C10-C11-S12-H23 -162°,2.37
5,C4-C5-C6-C7 164°; C6-C7-C8-C9 -37°; C8-C9-C10-C11 169°; C10-C11-S12-H23 163°,3.03

### NC(=O)[C@H]1CC[C@H](OC(F)(F)F)[C@H]1[C@@H](O)c1[nH]nnc1Cl

conformer,shape,ΔE (kcal/mol)
1,H22-N1-C2-O3 -8°; N1-C2-C4-C5 119°; C6-C7-O8-C9 96°; C7-O8-C9-F10 -176°; C7-C13-C14-O15 54°; hydrogen bond O15-H···O3 1.78 Å,0.00
2,H22-N1-C2-O3 0°; N1-C2-C4-C5 119°; C6-C7-O8-C9 146°; C7-O8-C9-F10 57°; C7-C13-C14-O15 -174°; hydrogen bond O15-H···O3 1.79 Å,3.88
3,H22-N1-C2-O3 5°; N1-C2-C4-C5 -30°; C6-C7-O8-C9 91°; C7-O8-C9-F10 -175°; C7-C13-C14-O15 57°; hydrogen bond N17-H···O3 1.81 Å,3.99
4,H22-N1-C2-O3 4°; N1-C2-C4-C5 24°; C6-C7-O8-C9 147°; C7-O8-C9-F10 56°; C7-C13-C14-O15 100°; hydrogen bond N17-H···O3 1.80 Å,4.56